## Calculated geometry and vibrations of CCOC[P@](C)[C@@H]1C[C@@H]1Cl, C7H14ClOP (isolated molecules, Å, at the energy minimum)

Vibrational wavenumbers, cm⁻¹: 32, 49, 63, 91, 122, 144, 161, 190, 228, 239, 252, 298, 370, 390, 442, 478, 650, 675, 710, 759, 820, 835, 848, 895, 902, 926, 941, 977, 1032, 1052, 1069, 1123, 1133, 1141, 1160, 1189, 1213, 1259, 1304, 1306, 1316, 1329, 1333, 1402, 1434, 1470, 1477, 1481, 1486, 1493, 1509, 1533, 2972, 2986, 3013, 3020, 3037, 3050, 3126, 3130, 3135, 3136, 3141, 3153, 3206, 3236
Zero-point energy: 125.9 kcal/mol
Entropy at 298.15 K (vibrations below 60 cm^-1 counted as 60): 476.3 J/(mol K)
Rotational constants (GHz): 2.030, 0.439, 0.407

24
CCOC[P@](C)[C@@H]1C[C@@H]1Cl C7H14ClOP
H -1.143 -0.814 2.964
C -0.052 -1.264 0.656
H 2.871 -0.437 1.094
H -2.751 1.049 3.371
C -1.532 -0.209 2.136
H 3.145 0.440 -0.413
Cl 2.436 -0.207 -3.610
H -2.373 -0.756 1.693
C 2.379 0.094 0.279
O -0.518 -0.031 1.163
H -1.231 0.066 -3.221
H -0.151 -1.411 -3.167
H -2.356 1.742 1.793
H 1.835 0.946 0.683
H 0.829 1.512 -3.359
P 1.267 -1.059 -0.615
C -0.283 -0.364 -2.935
C 0.932 0.490 -3.031
C -1.969 1.150 2.621
H -1.130 1.683 3.064
H -0.874 -1.827 0.195
C 0.398 0.138 -1.674
H -0.084 0.955 -1.152
H 0.355 -1.884 1.465